Bond dissociation enthalpy by substituent, calculated (isolated molecules, 298.15 K, from a machine-learned potential, ±2 kJ/mol)

substituent: molecule; product; bond dissociation enthalpy (kJ/mol)
- isopropyl: COC(=O)CCCCC(C)C; COC(=O)C[CH]CCC(C)C + [H]; 414.9
- acetoxy: COC(=O)CCCCOC(C)=O; COC(=O)C[CH]CCOC(C)=O + [H]; 416.5
- nitro: COC(=O)CCCC[N+](=O)[O-]; COC(=O)C[CH]CC[N+](=O)[O-] + [H]; 417.4
- cyclopropyl: COC(=O)CCCCC1CC1; COC(=O)C[CH]CCC1CC1 + [H]; 417.8
- chloro: COC(=O)CCCCCl; COC(=O)C[CH]CCCl + [H]; 418.0
- tert-butyl: COC(=O)CCCCC(C)(C)C; COC(=O)C[CH]CCC(C)(C)C + [H]; 418.2
- cyano: COC(=O)CCCCC#N; COC(=O)C[CH]CCC#N + [H]; 418.7
- trifluoromethyl: COC(=O)CCCCC(F)(F)F; COC(=O)C[CH]CCC(F)(F)F + [H]; 420.4

- tert-butyl: CC(C)(C)c1cccc(NCC(N)=O)c1; CC(C)(C)c1c[c]cc(NCC(N)=O)c1 + [H]; 469.8
- benzyl: NC(=O)CNc1cccc(Cc2ccccc2)c1; NC(=O)CNc1c[c]cc(Cc2ccccc2)c1 + [H]; 470.3
- aminomethyl: NCc1cccc(NCC(N)=O)c1; NCc1c[c]cc(NCC(N)=O)c1 + [H]; 471.0
- hydroxy: NC(=O)CNc1cccc(O)c1; NC(=O)CNc1c[c]cc(O)c1 + [H]; 471.5
- acetamido: CC(=O)Nc1cccc(NCC(N)=O)c1; CC(=O)Nc1c[c]cc(NCC(N)=O)c1 + [H]; 472.2
- chloro: NC(=O)CNc1cccc(Cl)c1; NC(=O)CNc1c[c]cc(Cl)c1 + [H]; 472.3
- formyl: NC(=O)CNc1cccc(C=O)c1; NC(=O)CNc1c[c]cc(C=O)c1 + [H]; 472.9
- methylsulfonyl: CS(=O)(=O)c1cccc(NCC(N)=O)c1; CS(=O)(=O)c1c[c]cc(NCC(N)=O)c1 + [H]; 473.2

- H: O=C1CCCN1[N+](=O)[O-]; O=C1[CH]CCN1[N+](=O)[O-] + [H]; 395.6
- phenyl: O=C1CC(c2ccccc2)CN1[N+](=O)[O-]; O=C1[CH]C(c2ccccc2)CN1[N+](=O)[O-] + [H]; 396.1
- benzyl: O=C1CC(Cc2ccccc2)CN1[N+](=O)[O-]; O=C1[CH]C(Cc2ccccc2)CN1[N+](=O)[O-] + [H]; 397.1
- cyclopropyl: O=C1CC(C2CC2)CN1[N+](=O)[O-]; O=C1[CH]C(C2CC2)CN1[N+](=O)[O-] + [H]; 397.1
- carbamoyl: NC(=O)C1CC(=O)N([N+](=O)[O-])C1; NC(=O)C1[CH]C(=O)N([N+](=O)[O-])C1 + [H]; 401.3
- ethynyl: C#CC1CC(=O)N([N+](=O)[O-])C1; C#CC1[CH]C(=O)N([N+](=O)[O-])C1 + [H]; 402.7
- dimethylamino: CN(C)C1CC(=O)N([N+](=O)[O-])C1; CN(C)C1[CH]C(=O)N([N+](=O)[O-])C1 + [H]; 403.8
- hydroxy: O=C1CC(O)CN1[N+](=O)[O-]; O=C1[CH]C(O)CN1[N+](=O)[O-] + [H]; 404.4